Reaction enthalpies from bond strengths, calculated (isolated molecules, 298.15 K, bond dissociation enthalpies in kcal/mol, ±0.4 kcal/mol):

ON=CCS + hydrogen bromide (Br) -> ON=CBr + methanethiol (CS)
Broken: C-C in ON=CCS 90.6, Br-H in hydrogen bromide (Br) 87.2
Formed: C-Br in ON=CBr 75.2, C-H in methanethiol (CS) 94.8
ΔH = 177.8 - 170.0 = 7.8 kcal/mol